Computed positions (Å) and forces (eV/Å, ±0.009), one bond to hydrogen stretched or pressed. Atoms in the order of the SMILES, hydrogens last

molecule                      bond    relaxed length (Å)  length (Å)  force on H, away from its neighbour (eV/Å)  energy above the relaxed shape (eV)
NC[C@H]1CC[C@@H](C(=O)O)C1=O  C2–H15  1.093               1.313       -3.712                                      0.503

NC[C@H]1CC[C@@H](C(=O)O)C1=O

Positions:
N1 2.406 0.203 -0.426
C2 1.866 1.009 0.666
C3 0.353 0.867 0.721
C4 -0.437 1.362 -0.492
C5 -1.787 0.640 -0.384
C6 -1.434 -0.750 0.141
C7 -1.372 -1.829 -0.943
O8 -1.879 -1.705 -2.021
O9 -0.752 -2.959 -0.577
C10 -0.085 -0.576 0.827
O11 0.553 -1.485 1.318
H12 3.327 0.526 -0.685
H13 2.504 -0.759 -0.130
H14 2.105 2.055 0.474
H15 2.369 0.698 1.838
H16 -0.028 1.364 1.623
H17 0.087 1.052 -1.397
H18 -0.539 2.444 -0.506
H19 -2.427 1.151 0.336
H20 -2.314 0.578 -1.331
H21 -2.141 -1.131 0.882
H22 -0.291 -2.811 0.266

Forces:
N1 -0.063 0.127 0.330
C2 1.303 -0.920 2.609
C3 0.113 -0.079 0.222
C4 0.041 -0.006 -0.015
C5 -0.003 0.018 0.037
C6 0.009 -0.003 -0.010
C7 -0.007 -0.035 -0.027
O8 0.018 -0.002 0.030
O9 -0.020 0.030 -0.019
C10 0.013 -0.040 0.030
O11 -0.026 0.006 -0.027
H12 0.014 0.013 0.013
H13 -0.037 -0.011 -0.023
H14 0.099 -0.054 0.177
H15 -1.462 0.950 -3.278
H16 0.014 -0.008 -0.027
H17 -0.004 0.003 -0.019
H18 -0.004 0.016 -0.003
H19 0.003 -0.002 -0.009
H20 -0.001 -0.004 -0.008
H21 -0.009 -0.002 0.001
H22 0.010 0.005 0.016